Isomers of C11H14O5, calculated (isolated molecules, 298.15 K, ±0.3 kcal/mol):

{"isomer": "COc1ccc(C[C@H](O)[C@@H](O)C(=O)O)cc1", "relative_enthalpy_kcal_per_mol": 0.0}
{"isomer": "COc1ccc(C[C@H](O)[C@H](O)C(=O)O)cc1", "relative_enthalpy_kcal_per_mol": 1.5}